**Heats of reaction (calculated, isolated molecules, 298.15 K, from a machine-learned potential, ±2 kJ/mol)**

{"reaction": "CS(=O)(=O)CC=CCl + [H][H] -> CS(=O)(=O)CCCCl", "type": "hydrogenation of the C=C bond", "heat_of_reaction_kj_per_mol": -122, "gibbs_energy_of_reaction_kj_per_mol": -85}
{"reaction": "CS(=O)(=O)CC=CCl + O -> CS(=O)(=O)CCC(O)Cl", "type": "addition of water to the C=C bond", "heat_of_reaction_kj_per_mol": -59, "gibbs_energy_of_reaction_kj_per_mol": -7}